Calculated enthalpies of isomers (isolated molecules, 298.15 K, ±0.2 kcal/mol):

C11H10BrCl

isomer: enthalpy above the lowest of these (kcal/mol)
Clc1ccc(/C=C/[C@H]2C[C@@H]2Br)cc1: 0.0
Clc1ccc(/C=C\[C@H]2C[C@@H]2Br)cc1: 0.2
Clc1ccc(/C=C/[C@H]2C[C@H]2Br)cc1: 0.9
Clc1ccc(/C=C\[C@H]2C[C@H]2Br)cc1: 1.4

C3H5F2NO

O/N=C/CC(F)F: 0.0
O/N=C\CC(F)F: 0.0

C12H18S

CC(C)(C)[C@H]1CC[C@@H]1c1cccs1: 0.0
CC(C)(C)[C@H]1CC[C@H]1c1cccs1: 3.8